# Reaction thermochemistry (computed, isolated molecules, 298.15 K, ±3 kJ/mol)

reaction	type	reaction enthalpy (kJ/mol)	ΔG (kJ/mol)
O=c1cc(O)[nH]c(=O)[nH]1 + ClCl -> O=c1[nH]c(O)c(Cl)c(=O)[nH]1 + Cl	chlorination of the aromatic ring	-109.6	-107.2
O=c1cc(O)[nH]c(=O)[nH]1 + O[N+](=O)[O-] -> O=c1[nH]c(O)c([N+](=O)[O-])c(=O)[nH]1 + O	nitration of the aromatic ring with nitric acid	-123.4	-115.3
O=c1cc([N+](=O)[O-])[nH]c(=O)[nH]1 + O[N+](=O)[O-] -> O=c1[nH]c([N+](=O)[O-])c([N+](=O)[O-])c(=O)[nH]1 + O	nitration of the aromatic ring with nitric acid	-53.3	-47.8
O=c1cc([N+](=O)[O-])[nH]c(=O)[nH]1 + ClCl -> O=c1[nH]c([N+](=O)[O-])c(Cl)c(=O)[nH]1 + Cl	chlorination of the aromatic ring	-78.2	-76.0
C#CCc1cc[nH]c(=O)c1 + O[N+](=O)[O-] -> C#CCc1cc(=O)[nH]cc1[N+](=O)[O-] + O	nitration of the aromatic ring with nitric acid	-111.3	-103.4
C#CCc1cc[nH]c(=O)c1 + ClCl -> C#CC(Cl)c1cc[nH]c(=O)c1 + Cl	chlorination of a saturated carbon	-103.5	-101.0
C#Cc1cc[nH]c(=O)c1 + O[N+](=O)[O-] -> C#Cc1cc[nH]c(=O)c1[N+](=O)[O-] + O	nitration of the aromatic ring with nitric acid	-88.2	-83.9
C#Cc1cc[nH]c(=O)c1 + ClCl -> C#Cc1cc[nH]c(=O)c1Cl + Cl	chlorination of the aromatic ring	-111.0	-108.8
C=C(C)c1cc[nH]c(=O)c1 + Cl -> CC(CCl)c1cc[nH]c(=O)c1	addition of hydrogen chloride to the C=C bond	-46.8	-3.4
C=C(C)c1cc[nH]c(=O)c1 + ClCl -> C=C(CCl)c1cc[nH]c(=O)c1 + Cl	chlorination of a saturated carbon	-108.7	-106.4
C=CCc1cc[nH]c(=O)c1 + C=CC=C -> O=c1cc(CC2CC=CCC2)cc[nH]1	Diels-Alder reaction with 1,3-butadiene	-168.9	-105.9
C=CCc1cc[nH]c(=O)c1 + [H][H] -> CCCc1cc[nH]c(=O)c1	hydrogenation of the C=C bond	-127.4	-90.7
CC#Cc1cc[nH]c(=O)c1 + ClCl -> CC#Cc1cc(Cl)[nH]c(=O)c1 + Cl	chlorination of the aromatic ring	-115.9	-114.1
CC#Cc1cc[nH]c(=O)c1 + O[N+](=O)[O-] -> CC#Cc1cc[nH]c(=O)c1[N+](=O)[O-] + O	nitration of the aromatic ring with nitric acid	-93.1	-88.7
CC(=O)Cc1cc[nH]c(=O)c1 + CN -> CN=C(C)Cc1cc[nH]c(=O)c1 + O	imine formation with methylamine	-4.9	-0.5
CC(=O)Cc1cc[nH]c(=O)c1 + CO -> COC(C)(O)Cc1cc[nH]c(=O)c1	addition of methanol to the carbonyl group	-42.6	15.5